**Computed geometry (isolated molecules, Å, at the energy minimum)**

C[C@@H](CCN)CC(=O)O, C6H13NO2

22
C6H13NO2
C -1.57 1.89 -0.05
C -0.55 0.78 0.15
C -1.22 -0.58 -0.08
C -0.36 -1.80 0.21
N -0.01 -1.86 1.63
C 0.64 1.00 -0.78
C 1.92 0.34 -0.35
O 2.23 0.06 0.79
O 2.75 0.11 -1.39
H -1.13 2.87 0.16
H -2.42 1.76 0.62
H -1.94 1.90 -1.07
H -0.18 0.82 1.18
H -1.55 -0.62 -1.13
H -2.11 -0.63 0.54
H -0.95 -2.69 -0.02
H 0.51 -1.83 -0.46
H 0.75 -1.22 1.82
H 0.33 -2.78 1.86
H 0.88 2.07 -0.82
H 0.41 0.70 -1.80
H 3.55 -0.26 -1.01

Rotational constants (GHz): 1.755, 1.339, 0.924

C[C@@H](CCN)CC(C)(C)C, C9H21N

31
C9H21N
C 1.34 2.03 -0.57
C 0.36 1.10 0.13
C -0.64 1.92 0.96
C -1.43 1.10 1.97
N -0.54 0.57 3.00
C -0.36 0.19 -0.88
C 0.15 -1.25 -0.99
C 1.65 -1.30 -1.27
C -0.59 -1.94 -2.13
C -0.15 -2.01 0.31
H 0.80 2.73 -1.22
H 2.05 1.48 -1.18
H 1.91 2.62 0.15
H 0.91 0.48 0.84
H -0.10 2.71 1.50
H -1.34 2.43 0.28
H -1.90 0.25 1.47
H -2.24 1.72 2.37
H -0.18 1.33 3.56
H -1.04 -0.04 3.62
H -0.30 0.65 -1.87
H -1.43 0.14 -0.64
H 1.98 -2.33 -1.39
H 2.22 -0.86 -0.46
H 1.89 -0.75 -2.19
H -0.28 -2.98 -2.23
H -1.67 -1.92 -1.97
H -0.39 -1.44 -3.08
H 0.23 -3.03 0.25
H -1.22 -2.07 0.48
H 0.30 -1.53 1.18

Rotational constants (GHz): 1.668, 0.835, 0.687

C[C@@H](CCN)CN(C)C, C7H18N2

27
C7H18N2
C 0.75 0.62 -2.23
C 0.38 0.17 -0.82
C 1.13 0.98 0.24
C 2.56 0.51 0.46
N 2.55 -0.82 1.06
C -1.13 0.27 -0.64
N -1.60 -0.15 0.67
C -1.34 -1.55 0.92
C -3.02 0.12 0.78
H 0.27 -0.00 -2.98
H 0.43 1.65 -2.40
H 1.82 0.57 -2.40
H 0.68 -0.87 -0.71
H 0.59 0.91 1.18
H 1.13 2.04 -0.05
H 3.09 1.26 1.06
H 3.08 0.44 -0.49
H 2.19 -0.76 2.01
H 3.49 -1.18 1.14
H -1.43 1.31 -0.78
H -1.62 -0.32 -1.44
H -0.27 -1.74 0.94
H -1.79 -2.20 0.15
H -1.75 -1.83 1.88
H -3.22 1.18 0.62
H -3.37 -0.15 1.78
H -3.61 -0.46 0.05

Rotational constants (GHz): 2.140, 0.964, 0.777

C[C@@H](CCN)C[N+](=O)[O-], C5H12N2O2

21
C5H12N2O2
C -1.60 0.49 -1.08
C -0.56 0.86 -0.04
C -0.47 -0.18 1.09
C -0.37 -1.64 0.69
N 0.78 -1.89 -0.18
C 0.77 1.10 -0.76
N 1.82 1.49 0.23
O 1.76 2.62 0.69
O 2.64 0.64 0.55
H -2.56 0.30 -0.61
H -1.74 1.30 -1.80
H -1.31 -0.41 -1.63
H -0.84 1.81 0.42
H 0.37 0.07 1.75
H -1.36 -0.07 1.71
H -1.27 -1.93 0.13
H -0.36 -2.24 1.60
H 0.88 -2.88 -0.36
H 1.64 -1.59 0.28
H 1.12 0.21 -1.26
H 0.68 1.95 -1.44

Rotational constants (GHz): 2.175, 1.256, 0.973